Calculated bond strengths (isolated molecules, 298.15 K, ±2 kJ/mol)

Cc1cccc(C(=O)NCF)c1:

bond: radicals formed; bond dissociation enthalpy (kJ/mol)
C-H: [CH2]c1cccc(C(=O)NCF)c1 + hydrogen atom, [H]; 377
C-N: Cc1cccc([C]=O)c1 + [NH]CF; 397
C-H: Cc1cccc(C(=O)N[CH]F)c1 + hydrogen atom, [H]; 413
C-N: Cc1cccc(C([NH])=O)c1 + [CH2]F; 416
C-C: Cc1c[c]ccc1 + O=[C]NCF; 426
C-C: methyl radical, [CH3] + O=C(NCF)c1c[c]ccc1; 435
N-H: Cc1cccc(C(=O)[N]CF)c1 + hydrogen atom, [H]; 452
C-F: [CH2]NC(=O)c1cccc(C)c1 + fluorine atom, [F]; 455
C-H: Cc1[c]c(C(=O)NCF)ccc1 + hydrogen atom, [H]; 463
C-H: Cc1cc[c]c(C(=O)NCF)c1 + hydrogen atom, [H]; 465
C-H: Cc1[c]ccc(C(=O)NCF)c1 + hydrogen atom, [H]; 472
C-H: Cc1c[c]cc(C(=O)NCF)c1 + hydrogen atom, [H]; 472

CN(C)COCC(F)(F)F:

C-N: methyl radical, [CH3] + C[N]COCC(F)(F)F; 334
C-N: C[N]C + [CH2]OCC(F)(F)F; 343
C-O: [CH2]N(C)C + [O]CC(F)(F)F; 346
C-O: CN(C)C[O] + [CH2]C(F)(F)F; 356
C-H: [CH2]N(C)COCC(F)(F)F + hydrogen atom, [H]; 392
C-C: [CH2]OCN(C)C + F[C](F)F; 396
C-H: CN(C)[CH]OCC(F)(F)F + hydrogen atom, [H]; 398
C-H: CN(C)CO[CH]C(F)(F)F + hydrogen atom, [H]; 399
C-F: CN(C)COC[C](F)F + fluorine atom, [F]; 533

CC(C)(C)CNC(=O)C(N)N:

C-N: CC(C)(C)CNC(=O)[CH]N + amino radical, [NH2]; 324
C-C: tert-butyl radical, C[C](C)C + [CH2]NC(=O)C(N)N; 339
C-H: CC(C)(C)CNC(=O)[C](N)N + hydrogen atom, [H]; 346
C-C: CC(C)(C)CN[C]=O + N[CH]N; 350
C-C: methyl radical, [CH3] + C[C](C)CNC(=O)C(N)N; 370
C-H: CC(C)(C)[CH]NC(=O)C(N)N + hydrogen atom, [H]; 393
C-N: CC(C)(C)C[NH] + NC(N)[C]=O; 419
N-H: CC(C)(C)CNC(=O)C([NH])N + hydrogen atom, [H]; 420
C-N: [CH2]C(C)(C)C + [NH]C(=O)C(N)N; 423
C-H: [CH2]C(C)(C)CNC(=O)C(N)N + hydrogen atom, [H]; 428
N-H: CC(C)(C)C[N]C(=O)C(N)N + hydrogen atom, [H]; 466

CSc1c[nH]c(C(=O)O)n1:

C-S: methyl radical, [CH3] + O=C(O)c1nc([S])c[nH]1; 278
N-H: CSC1=C[N]C(C(=O)O)=N1 + hydrogen atom, [H]; 383
C-S: C[S] + O=C(O)c1n[c]c[nH]1; 383
C-H: [CH2]Sc1c[nH]c(C(=O)O)n1 + hydrogen atom, [H]; 398
C-O: CSc1c[nH]c([C]=O)n1 + hydroxyl radical, [OH]; 469
C-C: CSc1c[nH][c]n1 + O=[C]O; 470
O-H: CSc1c[nH]c(C([O])=O)n1 + hydrogen atom, [H]; 475
C-H: CSc1[c][nH]c(C(=O)O)n1 + hydrogen atom, [H]; 510

C=CC(O)CN:

C-C: C=C[CH]O + [CH2]N; 278
C-H: C=C[C](O)CN + hydrogen atom, [H]; 330
C-O: C=C[CH]CN + hydroxyl radical, [OH]; 354
C-N: [CH2]C(O)C=C + amino radical, [NH2]; 373
C-H: C=CC(O)[CH]N + hydrogen atom, [H]; 392
C-C: vinyl radical, [CH]=C + NC[CH]O; 402
N-H: C=CC(O)C[NH] + hydrogen atom, [H]; 425
O-H: C=CC([O])CN + hydrogen atom, [H]; 449
C-H: C=[C]C(O)CN + hydrogen atom, [H]; 454
C-H: [CH]=CC(O)CN + hydrogen atom, [H]; 467

C#CCC1=NCCO1:

C-H: C#C[CH]C1=NCCO1 + hydrogen atom, [H]; 348
C-H: C#CCC1=N[CH]CO1 + hydrogen atom, [H]; 368
C-C: C#C[CH2] + [C]1=NCCO1; 398
C-H: C#CCC1=NC[CH]O1 + hydrogen atom, [H]; 400
C-C: [C]#C + [CH2]C1=NCCO1; 481
C-H: [C]#CCC1=NCCO1 + hydrogen atom, [H]; 559

NCc1ccnc(CC(=O)O)n1:

C-H: N[CH]c1ccnc(CC(=O)O)n1 + hydrogen atom, [H]; 306
C-N: amino radical, [NH2] + [CH2]c1ccnc(CC(=O)O)n1; 317
C-C: [CH2]c1nccc(CN)n1 + O=[C]O; 344
C-H: NCc1ccnc([CH]C(=O)O)n1 + hydrogen atom, [H]; 363
C-C: [CH2]N + O=C(O)Cc1n[c]ccn1; 388
C-C: NCc1ccn[c]n1 + [CH2]C(=O)O; 405
N-H: [NH]Cc1ccnc(CC(=O)O)n1 + hydrogen atom, [H]; 417
C-H: NCc1c[c]nc(CC(=O)O)n1 + hydrogen atom, [H]; 447
C-O: NCc1ccnc(C[C]=O)n1 + hydroxyl radical, [OH]; 456
O-H: NCc1ccnc(CC([O])=O)n1 + hydrogen atom, [H]; 459
C-H: NCc1[c]cnc(CC(=O)O)n1 + hydrogen atom, [H]; 479